Enthalpies of homolysis of CC(C)c1[nH]ncc1C(=O)Nc1ccn(C(F)F)c1 (computed, gas phase, 298.15 K, ±0.7 kcal/mol):

bond	radicals formed	enthalpy of homolysis (kcal/mol)
C-H	CC(C)c1[nH]ncc1C(=O)Nc1c[c]n(C(F)F)c1 + hydrogen atom, [H]	121.4
C-H	CC(C)c1[nH]ncc1C(=O)Nc1[c]n(C(F)F)cc1 + hydrogen atom, [H]	121.2
C-H	CC(C)c1[nH]ncc1C(=O)Nc1[c]cn(C(F)F)c1 + hydrogen atom, [H]	120.0
C-F	CC(C)c1[nH]ncc1C(=O)Nc1ccn([CH]F)c1 + fluorine atom, [F]	118.4
C-N	CC(C)c1[nH]ncc1C([NH])=O + FC(F)n1c[c]cc1	116.7
C-H	CC(C)c1[nH]n[c]c1C(=O)Nc1ccn(C(F)F)c1 + hydrogen atom, [H]	115.7
C-C	CC(C)c1[c]cn[nH]1 + O=[C]Nc1ccn(C(F)F)c1	112.6
C-C	isopropyl radical, C[CH]C + O=C(Nc1ccn(C(F)F)c1)c1[c][nH]nc1	110.9
N-H	CC(C)C1=C(C(=O)Nc2ccn(C(F)F)c2)C=N[N]1 + hydrogen atom, [H]	108.3
C-H	[CH2]C(C)c1[nH]ncc1C(=O)Nc1ccn(C(F)F)c1 + hydrogen atom, [H]	101.3
C-H	CC(C)c1[nH]ncc1C(=O)Nc1ccn([C](F)F)c1 + hydrogen atom, [H]	101.2
N-H	CC(C)c1[nH]ncc1C(=O)[N]c1ccn(C(F)F)c1 + hydrogen atom, [H]	91.6
C-H	C[C](C)c1[nH]ncc1C(=O)Nc1ccn(C(F)F)c1 + hydrogen atom, [H]	89.0
C-N	CC(C)c1[nH]ncc1[C]=O + [NH]c1ccn(C(F)F)c1	82.9
C-N	CC(C)c1[nH]ncc1C(=O)NC1=C[N]C=C1 + F[CH]F	82.1
C-C	methyl radical, [CH3] + C[CH]c1[nH]ncc1C(=O)Nc1ccn(C(F)F)c1	77.2